Computed positions (Å) and forces (eV/Å, ±0.009), distorted molecules. Atoms in the order of the SMILES, hydrogens last

## CS/C=C/[C@@H]1C[C@H]1c1ccccc1

Energy above the relaxed shape: 0.38 eV

{"atoms": ["C", "S", "C", "C", "C", "C", "C", "C", "C", "C", "C", "C", "C", "H", "H", "H", "H", "H", "H", "H", "H", "H", "H", "H", "H", "H", "H"],
 "positions": [[-2.69, -2.98, 3.38], [-2.18, -3.64, 1.77], [-1.82, -2.17, 0.94], [-0.79, -2.03, 0.15], [-0.49, -0.85, -0.71], [0.16, -0.97, -2.02], [0.89, -0.38, -0.91], [1.2, 1.08, -0.83], [0.41, 2.06, -1.45], [0.71, 3.43, -1.38], [1.85, 3.81, -0.71], [2.69, 2.87, -0.15], [2.38, 1.49, -0.23], [-1.86, -2.48, 3.87], [-3.49, -2.23, 3.28], [-3.07, -3.87, 3.94], [-2.58, -1.36, 1.03], [-0.08, -2.89, 0.06], [-1.3, -0.04, -0.61], [-0.18, -0.35, -2.83], [0.36, -1.98, -2.34], [1.63, -0.99, -0.46], [-0.55, 1.72, -1.94], [0.05, 4.16, -1.83], [2.12, 4.85, -0.66], [3.59, 3.15, 0.33], [3.03, 0.73, 0.22]],
 "forces": [[-0.51, -0.19, 0.03], [-0.2, -0.27, 0.35], [-1.93, 1.1, 0.73], [2.2, -0.3, -1.65], [-3.18, 0.71, 1.4], [-0.66, -0.95, -1.58], [1.04, 1.52, 0.76], [-0.16, 0.35, -1.12], [-1.36, -0.54, -0.04], [-0.31, -0.96, -0.09], [0.38, 0.42, 0.05], [-0.15, -1.23, -0.21], [0.22, 0.23, 0.61], [0.05, -0.36, 0.16], [0.16, -0.5, -0.12], [0.38, 0.87, -0.15], [0.68, -0.66, -0.02], [-0.41, 0.66, 0.1], [1.36, -1.09, -0.17], [-0.03, 0.22, 0.01], [0.34, 0.04, 0.05], [0.64, -0.5, 0.33], [1.06, 0.49, 0.36], [0.04, -0.12, -0.01], [0.01, 0.24, 0.05], [0.48, 0.33, 0.31], [-0.1, 0.49, -0.16]]}

## CC(C)(C)[C@@H]1NC(=O)[C@H]1CCO

Energy above the relaxed shape: 5.93 eV

{"atoms": ["C", "C", "C", "C", "C", "N", "C", "O", "C", "C", "C", "O", "H", "H", "H", "H", "H", "H", "H", "H", "H", "H", "H", "H", "H", "H", "H", "H", "H"],
 "positions": [[-1.88, 1.39, 0.27], [-0.42, 1.57, -0.11], [-0.17, 2.7, -1.03], [0.48, 2.05, 1.29], [0.23, 0.27, -0.71], [-0.41, -0.21, -1.87], [-0.59, -1.49, -1.11], [-1.03, -2.4, -1.66], [0.09, -0.91, 0.19], [1.34, -1.6, 0.54], [0.89, -3.05, 1.01], [0.82, -4.02, 0.03], [-1.83, 0.71, 1.11], [-2.39, 2.32, 0.49], [-2.46, 1.07, -0.43], [0.86, 2.86, -1.38], [-0.49, 3.73, -0.57], [-0.9, 2.44, -1.88], [0.42, 1.2, 1.87], [0.13, 2.93, 1.71], [1.54, 2.29, 0.98], [1.26, 0.65, -0.78], [-0.51, 0.07, -2.61], [-0.71, -1.02, 1.08], [1.61, -1.13, 1.66], [2.03, -1.87, -0.18], [-0.01, -3.06, 1.83], [1.79, -3.41, 1.72], [0.01, -3.83, -0.45]],
 "forces": [[3.75, 1.84, 3.77], [2.05, 1.23, 2.77], [-2.28, 2.05, -1.48], [0.54, -1.19, -4.79], [0.33, 5.86, 2.23], [2.5, -9.31, 21.14], [1.03, 4.84, -2.6], [-1.71, -4.84, -0.19], [-2.42, -1.73, -1.3], [-3.04, -1.41, 6.4], [2.09, -0.31, 4.93], [-0.79, 0.05, -0.6], [-0.87, 0.16, 0.23], [0.36, 0.49, 0.84], [-2.94, -2.71, -4.46], [-0.27, -0.48, 0.03], [0.32, -1.88, -0.86], [1.21, 1.08, 0.38], [0.21, -1.47, 1.98], [-1.24, 1.4, 0.88], [-1.02, -0.65, 0.21], [0.3, -0.79, -0.44], [-2.23, 6.5, -17.9], [1.89, 0.95, -1.98], [0.4, -0.89, -3.32], [2.08, 0.61, -1.67], [1.57, 0.27, -2.24], [-1.8, 0.61, -1.54], [-0.02, -0.26, -0.43]]}